## Geometry and vibrations, calculated (isolated molecules, Å, at the energy minimum)

### FC(F)[C@H]1CC[C@H]2CNO[C@@H]2C1, C8H13F2NO

25
FC(F)[C@H]1CC[C@H]2CNO[C@@H]2C1 C8H13F2NO
F 1.244 -3.330 -0.012
C 0.972 -2.214 -0.746
F 0.972 -2.597 -2.051
C -0.388 -1.671 -0.364
C -0.441 -1.320 1.132
C 0.289 -0.020 1.496
C -0.247 1.084 0.609
C 0.364 2.472 0.609
N -0.040 3.046 -0.692
O -0.373 1.899 -1.561
C -0.012 0.735 -0.843
C -0.792 -0.487 -1.262
H 1.803 -1.524 -0.606
H -1.076 -2.499 -0.550
H -1.492 -1.206 1.407
H -0.054 -2.156 1.713
H 1.368 -0.123 1.345
H 0.137 0.200 2.553
H -1.329 1.174 0.757
H 0.015 3.125 1.407
H 1.453 2.413 0.653
H -0.960 3.457 -0.565
H 1.065 0.555 -0.982
H -1.856 -0.284 -1.134
H -0.622 -0.730 -2.310

Frequencies (harmonic, cm-1): 59, 74, 120, 127, 224, 254, 311, 322, 352, 406, 429, 512, 525, 532, 591, 663, 693, 806, 833, 870, 893, 919, 956, 965, 987, 1007, 1034, 1080, 1093, 1101, 1118, 1134, 1138, 1168, 1183, 1193, 1239, 1258, 1278, 1295, 1313, 1324, 1335, 1355, 1360, 1381, 1391, 1396, 1418, 1435, 1447, 1456, 1495, 1503, 1508, 1513, 2952, 3011, 3030, 3042, 3049, 3054, 3064, 3085, 3101, 3104, 3114, 3117, 3464
Zero-point energy: 559.6 kJ/mol
Entropy at 298.15 K (vibrations below 60 cm^-1 counted as 60): 423.4 J/(mol K)
Rotational constants (GHz): 1.820, 0.590, 0.504

### FC(F)[C@H]1CC[C@@H]2CNO[C@@H]2C1, C8H13F2NO

25
FC(F)[C@H]1CC[C@@H]2CNO[C@@H]2C1 C8H13F2NO
F 3.269 0.053 -1.982
C 2.254 0.924 -1.733
F 2.780 1.931 -0.978
C 1.133 0.235 -1.000
C 1.580 -0.337 0.341
C 0.423 -1.104 0.964
C -0.800 -0.223 1.217
C -2.070 -1.075 1.376
N -2.793 -0.978 0.083
O -1.877 -0.338 -0.818
C -1.171 0.603 -0.011
C -0.028 1.203 -0.801
H 1.947 1.357 -2.686
H 0.807 -0.586 -1.645
H 2.439 -0.992 0.203
H 1.894 0.480 0.995
H 0.134 -1.912 0.287
H 0.727 -1.572 1.901
H -0.629 0.422 2.080
H -1.816 -2.116 1.568
H -2.720 -0.725 2.177
H -3.529 -0.284 0.198
H -1.870 1.401 0.279
H -0.416 1.554 -1.759
H 0.332 2.079 -0.256

Frequencies (harmonic, cm-1): 66, 77, 97, 166, 203, 243, 274, 326, 338, 347, 467, 490, 539, 647, 686, 736, 751, 786, 826, 863, 892, 910, 946, 962, 988, 1005, 1028, 1041, 1070, 1081, 1102, 1109, 1153, 1160, 1184, 1234, 1240, 1261, 1279, 1299, 1313, 1328, 1344, 1356, 1374, 1382, 1395, 1400, 1414, 1429, 1432, 1473, 1483, 1496, 1507, 1522, 2963, 3033, 3037, 3040, 3051, 3060, 3068, 3085, 3086, 3091, 3102, 3112, 3425
Zero-point energy: 560.3 kJ/mol
Entropy at 298.15 K (vibrations below 60 cm^-1 counted as 60): 422.8 J/(mol K)
Rotational constants (GHz): 2.194, 0.523, 0.490

### C#CCCOCO, C5H8O2

15
C#CCCOCO C5H8O2
C 0.644 3.387 -0.829
C 0.669 2.386 -0.159
C 0.669 1.154 0.624
C -0.168 0.078 -0.044
O -0.130 -1.065 0.795
C -0.853 -2.141 0.276
O -0.262 -2.699 -0.866
H 0.630 4.272 -1.415
H 1.689 0.789 0.744
H 0.274 1.347 1.622
H 0.230 -0.157 -1.032
H -1.201 0.419 -0.161
H -0.921 -2.865 1.087
H -1.849 -1.825 -0.038
H 0.579 -3.080 -0.604

Frequencies (harmonic, cm-1): 57, 71, 114, 183, 282, 336, 372, 374, 504, 611, 644, 655, 799, 955, 1004, 1045, 1073, 1095, 1116, 1164, 1238, 1290, 1315, 1325, 1397, 1425, 1452, 1490, 1527, 1535, 2180, 3018, 3043, 3060, 3079, 3106, 3110, 3466, 3836
Zero-point energy: 325.1 kJ/mol
Entropy at 298.15 K (vibrations below 60 cm^-1 counted as 60): 374.2 J/(mol K)
Rotational constants (GHz): 8.881, 1.031, 0.972

### CC(=O)Nc1nsc(C(=O)Cc2c(Cl)ncnc2OC(F)(F)F)n1, C11H7ClF3N5O3S

31
CC(=O)Nc1nsc(C(=O)Cc2c(Cl)ncnc2OC(F)(F)F)n1 C11H7ClF3N5O3S
C 4.767 1.402 3.411
C 3.386 1.393 3.990
O 3.153 1.544 5.168
N 2.305 1.198 3.132
C 2.248 0.999 1.773
N 3.295 0.979 0.976
S 2.762 0.712 -0.555
C 1.137 0.640 -0.047
C 0.014 0.403 -0.993
O 0.241 0.260 -2.172
C -1.371 0.352 -0.384
C -2.411 0.058 -1.412
C -3.265 0.989 -1.984
Cl -3.182 2.640 -1.492
N -4.168 0.704 -2.913
C -4.211 -0.562 -3.303
N -3.446 -1.561 -2.858
C -2.573 -1.226 -1.937
O -1.737 -2.167 -1.407
C -1.724 -3.441 -1.913
F -2.873 -4.065 -1.730
F -0.784 -4.084 -1.242
F -1.418 -3.465 -3.197
N 0.999 0.811 1.243
H 4.868 2.195 2.673
H 5.463 1.550 4.229
H 4.974 0.467 2.895
H 1.412 1.198 3.598
H -1.562 1.302 0.113
H -1.361 -0.410 0.397
H -4.938 -0.814 -4.061

Frequencies (harmonic, cm-1): 10, 13, 33, 37, 38, 54, 62, 73, 88, 108, 135, 161, 166, 192, 224, 231, 248, 284, 294, 309, 327, 357, 382, 424, 444, 459, 482, 490, 522, 540, 556, 568, 616, 620, 628, 655, 658, 677, 705, 750, 755, 764, 781, 830, 855, 872, 879, 887, 929, 968, 988, 1024, 1038, 1065, 1082, 1168, 1197, 1222, 1226, 1255, 1268, 1271, 1283, 1294, 1317, 1336, 1371, 1419, 1429, 1445, 1452, 1463, 1468, 1484, 1549, 1576, 1598, 1641, 1758, 1777, 3068, 3071, 3121, 3143, 3181, 3211, 3611
Zero-point energy: 508.5 kJ/mol
Entropy at 298.15 K (vibrations below 60 cm^-1 counted as 60): 656.8 J/(mol K)
Rotational constants (GHz): 0.308, 0.101, 0.086

### COC(=O)c1c[nH]c(OC)n1, C6H8N2O3

19
COC(=O)c1c[nH]c(OC)n1 C6H8N2O3
C 2.296 2.585 -1.108
O 1.293 1.668 -0.663
C 1.724 0.409 -0.532
O 2.858 0.057 -0.766
C 0.672 -0.503 -0.072
C 0.852 -1.838 0.149
N -0.374 -2.302 0.563
C -1.213 -1.231 0.566
O -2.480 -1.416 0.934
C -3.271 -0.225 0.886
N -0.638 -0.126 0.194
H 3.121 2.616 -0.401
H 2.676 2.288 -2.082
H 1.802 3.548 -1.164
H 1.718 -2.464 0.048
H -0.624 -3.241 0.813
H -3.296 0.169 -0.127
H -2.856 0.529 1.550
H -4.261 -0.523 1.210

Frequencies (harmonic, cm-1): 57, 104, 109, 112, 154, 164, 216, 236, 331, 343, 382, 481, 506, 526, 634, 724, 733, 767, 819, 822, 959, 1018, 1041, 1078, 1100, 1184, 1185, 1190, 1224, 1229, 1287, 1379, 1392, 1471, 1479, 1494, 1496, 1496, 1508, 1514, 1606, 1639, 1768, 3062, 3064, 3143, 3144, 3178, 3180, 3296, 3679
Zero-point energy: 387.0 kJ/mol
Entropy at 298.15 K (vibrations below 60 cm^-1 counted as 60): 428.9 J/(mol K)
Rotational constants (GHz): 2.405, 0.648, 0.514